Reaction enthalpies from bond strengths (calculated, isolated molecules, 298.15 K, bond dissociation enthalpies in kJ/mol, machine-learned potential, ±2 kJ/mol):

CS(=O)CC(N)C#N + hydrogen peroxide (OO) → CS(=O)CC(O)C#N + hydroxylamine (NO)
Broken: C-N in CS(=O)CC(N)C#N 320, O-O in hydrogen peroxide (OO) 210
Formed: C-O in CS(=O)CC(O)C#N 356, N-O in hydroxylamine (NO) 266
ΔH = 530 - 622 = -92 kJ/mol